## Tautomeric equilibria (computed, isolated molecules, 298.15 K, ±1.2 to 3 kJ/mol)

tautomer A	tautomer B	ΔH (A to B) (kJ/mol)	ΔG (A to B) (kJ/mol)	B at equilibrium (%)
C=C(O)Oc1ccc(OC(C)=O)cn1	CC(=O)Oc1ccc(OC(C)=O)nc1	-88	-93	>99
C=C(O)Oc1ccc(OC(C)=O)nc1	CC(=O)Oc1ccc(OC(C)=O)nc1	-108	-110	>99
C=C(O)Oc1ccc(OC(=C)O)nc1	CC(=O)Oc1ccc(OC(C)=O)nc1	-192	-198	>99
CSc1cc(=Cc2ccccc2)ccc1=C(N)O	CSc1cc(Cc2ccccc2)ccc1C(N)=O	-129	-130	>99
CSc1cc(Cc2ccccc2)ccc1C(=N)O	CSc1cc(Cc2ccccc2)ccc1C(N)=O	-51	-52	>99
CSC1=CC(=Cc2ccccc2)C=CC1C(N)=O	CSc1cc(Cc2ccccc2)ccc1C(N)=O	-94	-93	>99
CSC1=CC(=Cc2ccccc2)C=CC1C(=N)O	CSc1cc(Cc2ccccc2)ccc1C(N)=O	-150	-150	>99
ON=C(O)CBr	O=C(CBr)NO	-27	-28	>99
ONC(O)=CBr	O=C(CBr)NO	-93	-95	>99
O=NC(O)CBr	O=C(CBr)NO	-103	-103	>99